## Reaction enthalpies from bond strengths (computed, gas phase, 298.15 K, bond dissociation enthalpies in kJ/mol, from a machine-learned potential, ±2 kJ/mol)

COC(=O)C1CCC(NN)(NO)N1 + OO (hydrogen peroxide) -> COO (methyl hydroperoxide) + NNC1(NO)CCC(C(=O)O)N1
Broken: O-C in COC(=O)C1CCC(NN)(NO)N1 421, O-O in OO (hydrogen peroxide) 210
Formed: O-O in COO (methyl hydroperoxide) 184, C-O in NNC1(NO)CCC(C(=O)O)N1 458
ΔH = 631 - 642 = -11 kJ/mol

CC(=O)NCC(=O)N(C)C + S (hydrogen sulfide) -> CN(C)C(=O)CS + CC(N)=O (acetamide)
Broken: C-N in CC(=O)NCC(=O)N(C)C 398, S-H in S (hydrogen sulfide) 380
Formed: C-S in CN(C)C(=O)CS 297, N-H in CC(N)=O (acetamide) 467
ΔH = 778 - 764 = 14 kJ/mol